# Computed binding of pairs of molecules (gas phase, best geometry found, against the relaxed molecules far apart, ±0.4 kJ/mol)

pair	interaction energy (kJ/mol)	closest contact
CSCSC with CNC	-11.6	H···N 2.33 Å
C=C(Cl)C1CC1 with Br	-15.2	Cl···H 2.53 Å
CCCP with Cl	-16.5	P···H 2.45 Å
C=C(C)[N+](=O)[O-] with c1ccncc1	-18.7	H···N 2.45 Å
CC#N with NN	-20.8	N···H 2.40 Å
[SH-] with CS(C)(=O)=O	-81.8	S···H 2.58 Å